A relaxed molecule: calculated positions (bohr); atoms in no particular order

atom x y z
H1 0.943 2.253 6.542
C2 -1.606 1.145 2.122
H3 -0.293 4.751 -1.369
C4 -1.361 3.299 -2.372
C5 -2.732 1.551 -0.474
H6 -3.028 0.332 3.384
H7 -4.717 3.212 -4.774
O8 4.938 -4.598 -6.269
O9 2.064 -1.907 -4.827
H10 -4.950 4.792 0.791
H11 2.002 -6.271 -1.833
H12 3.727 -4.320 2.046
C13 3.663 -3.851 -4.544
H14 -1.101 2.977 2.934
H15 1.326 -1.524 -3.162
H16 2.284 -0.401 8.085
H17 5.367 -2.069 0.242
H18 -4.159 6.302 -3.607
O19 1.968 -0.844 4.333
C20 0.684 -0.526 2.141
H21 -0.158 2.444 -3.797
H22 -0.890 -0.531 7.022
C23 0.989 0.198 6.612
H24 -6.916 2.479 -0.635
H25 5.329 -6.299 -1.870
C26 -3.977 4.298 -3.192
C27 3.675 -3.253 0.285
N28 1.445 -1.636 0.158
H29 -3.152 -0.259 -1.360
C30 3.681 -5.076 -1.947
C31 -5.043 3.326 -0.655

SMILES: CO/C(CC1CCC1)=N\CCC(=O)O